Deprotonation enthalpies, calculated (gas phase, 298.15 K, ±0.5 kcal/mol):

**COc1cccc(C=CCS)c1**

ion formed,atom,deprotonation enthalpy (kcal/mol)
COc1cccc(C=CC[S-])c1,S,344.6

**CC(C)C=CC(=O)O**

ion formed,atom,deprotonation enthalpy (kcal/mol)
CC(C)C=CC(=O)[O-],O,345.4

**CC(=O)CC(=O)C(C)=O**

ion formed,atom,deprotonation enthalpy (kcal/mol)
CC(=O)[CH-]C(=O)C(C)=O,C,332.7
[CH2-]C(=O)C(=O)CC(C)=O,C,348.7
[CH2-]C(=O)CC(=O)C(C)=O,C,353.3

**COC(O)(O)Cc1cccs1**

ion formed,atom,deprotonation enthalpy (kcal/mol)
COC([O-])(O)Cc1cccs1,O,348.1

**CCC(S)C(=O)NCc1ccccc1**

ion formed,atom,deprotonation enthalpy (kcal/mol)
CCC([S-])C(=O)NCc1ccccc1,S,337.5
CCC(S)C(=O)[N-]Cc1ccccc1,N,347.9
CC[C-](S)C(=O)NCc1ccccc1,C,358.7